Effects of one substituent, computed (gas phase, 298.15 K, from a machine-learned potential, ±2 kJ/mol):

**Bond dissociation enthalpy**

substituent	molecule	product	bond dissociation enthalpy (kJ/mol)
methoxycarbonyl	COC(=O)c1ccccc1C(C)(C)C	COC(=O)c1ccc[c]c1C(C)(C)C + [H]	461.4
tert-butyl	CC(C)(C)c1ccccc1C(C)(C)C	CC(C)(C)c1[c]cccc1C(C)(C)C + [H]	444.9
nitro	CC(C)(C)c1ccccc1[N+](=O)[O-]	CC(C)(C)c1[c]cccc1[N+](=O)[O-] + [H]	462.6
hydroxymethyl	CC(C)(C)c1ccccc1CO	CC(C)(C)c1[c]cccc1CO + [H]	458.5
aminomethyl	CC(C)(C)c1ccccc1CN	CC(C)(C)c1[c]cccc1CN + [H]	458.4

**Proton affinity**

substituent	molecule	product	proton affinity (kJ/mol)
aminomethyl	N#Cc1cnc(CN)cn1	N#Cc1cnc(CN)c[nH+]1	856.3
chloro	N#Cc1cnc(Cl)cn1	N#Cc1cnc(Cl)c[nH+]1	803.2
phenyl	N#Cc1cnc(-c2ccccc2)cn1	N#Cc1cnc(-c2ccccc2)c[nH+]1	853.1
nitro	N#Cc1cnc([N+](=O)[O-])cn1	N#Cc1cnc([N+](=O)[O-])c[nH+]1	770.1
tert-butyl	CC(C)(C)c1cnc(C#N)cn1	CC(C)(C)c1c[nH+]c(C#N)cn1	851.5